## Reaction thermochemistry, calculated (gas phase, 298.15 K, ±1.7 to 4 kJ/mol)

reaction: ΔH (kJ/mol) | Gibbs energy of reaction (kJ/mol)
FC(F)N1CC1C(F)(F)Cl + hydrogen chloride, Cl → FC(F)C1CN1C(F)F + chlorine, ClCl: 120.8 | 116.6
FC(F)C1C(Cl)N1C(F)F + hydrogen chloride, Cl → FC(F)C1CN1C(F)F + chlorine, ClCl: 110.7 | 108.9
formaldehyde, C=O + Cc1ccncc1C(=O)O → O=Cc1ccncc1C(=O)O + methane, C: -28.8 | -24.7
O=Cc1ccncc1 + carbon dioxide, O=C=O → O=Cc1ccncc1C(=O)O: 36.3 | 80.6
CS(=O)(=O)C1=CC1C=NO + water, O → CS(=O)(=O)C1=CC1C=O + hydroxylamine, NO: 49.2 | 42.9
COC(O)C1C=C1S(C)(=O)=O → CS(=O)(=O)C1=CC1C=O + methanol, CO: 57.6 | 0.6
FC1CCN(S)C(Cl)C1 + hydrogen chloride, Cl → FC1CCN(S)CC1 + chlorine, ClCl: 142.6 | 139.9
FC1(Cl)CCN(S)CC1 + hydrogen chloride, Cl → FC1CCN(S)CC1 + chlorine, ClCl: 136.7 | 133.0
Fc1nccc(OCCl)n1 + hydrogen chloride, Cl → COc1ccnc(F)n1 + chlorine, ClCl: 116.9 | 114.8
COc1cc(Cl)nc(F)n1 + hydrogen chloride, Cl → COc1ccnc(F)n1 + chlorine, ClCl: 123.7 | 121.6
O=[N+]([O-])CCc1ccc(C(F)(F)F)cc1[N+](=O)[O-] + water, O → O=[N+]([O-])CCc1ccc(C(F)(F)F)cc1 + nitric acid, O[N+](=O)[O-]: 112.2 | 104.0
O=[N+]([O-])C(Cl)Cc1ccc(C(F)(F)F)cc1 + hydrogen chloride, Cl → O=[N+]([O-])CCc1ccc(C(F)(F)F)cc1 + chlorine, ClCl: 105.3 | 102.1
C=CCCC → C#CCCC + hydrogen, [H][H]: 165.8 | 129.7
C#CC(Cl)CC + hydrogen chloride, Cl → C#CCCC + chlorine, ClCl: 113.5 | 111.7
CCOCC(Br)C(C)(C)C → CCOC=CC(C)(C)C + hydrogen bromide, Br: 52.2 | 8.2
CCOCCC(C)(C)C → CCOC=CC(C)(C)C + hydrogen, [H][H]: 104.7 | 70.9
CCOC(=O)c1cccc(S(C)(=O)=O)c1 + methanol, CO → CS(=O)(=O)c1cccc(C(=O)OCCO)c1 + methane, C: -22.1 | -10.7
O=C(OCCO)c1cccc(S(=O)(=O)CCl)c1 + hydrogen chloride, Cl → CS(=O)(=O)c1cccc(C(=O)OCCO)c1 + chlorine, ClCl: 95.1 | 91.7
CC#CCC=CO + water, O → CC#CCC(O)CO: -45.4 | 2.9
CC#CCC(O)C=O + hydrogen, [H][H] → CC#CCC(O)CO: -79.6 | -42.4
O=C=C(CCF)C(Cl)c1ccccc1 + hydrogen chloride, Cl → O=C=C(CCF)Cc1ccccc1 + chlorine, ClCl: 118.0 | 114.9
ethylbenzene, CCc1ccccc1 + O=C=CCCF → O=C=C(CCF)Cc1ccccc1 + methane, C: -15.4 | -3.1